Computed effects of one substituent (gas phase, 298.15 K, ±0.5 kcal/mol)

Bond dissociation enthalpy:

| substituent | molecule | product | bond dissociation enthalpy (kcal/mol) |
| --- | --- | --- | --- |
| cyclopropyl | O=C(NCCO)c1cccc(C2CC2)c1 | [NH]C(=O)c1cccc(C2CC2)c1 + [CH2]CO | 96.5 |
| acetoxy | CC(=O)Oc1cccc(C(=O)NCCO)c1 | CC(=O)Oc1cccc(C([NH])=O)c1 + [CH2]CO | 97.3 |
| H | O=C(NCCO)c1ccccc1 | [NH]C(=O)c1ccccc1 + [CH2]CO | 96.7 |
| hydroxymethyl | O=C(NCCO)c1cccc(CO)c1 | [NH]C(=O)c1cccc(CO)c1 + [CH2]CO | 96.7 |
| bromo | O=C(NCCO)c1cccc(Br)c1 | [NH]C(=O)c1cccc(Br)c1 + [CH2]CO | 96.8 |
| ethyl | CCc1cccc(C(=O)NCCO)c1 | CCc1cccc(C([NH])=O)c1 + [CH2]CO | 96.8 |
| ethynyl | C#Cc1cccc(C(=O)NCCO)c1 | C#Cc1cccc(C([NH])=O)c1 + [CH2]CO | 97.0 |
| aminomethyl | NCc1cccc(C(=O)NCCO)c1 | [NH]C(=O)c1cccc(CN)c1 + [CH2]CO | 97.0 |
| formyl | O=Cc1cccc(C(=O)NCCO)c1 | [NH]C(=O)c1cccc(C=O)c1 + [CH2]CO | 97.2 |
| methylsulfonyl | CS(=O)(=O)c1cccc(C(=O)NCCO)c1 | CS(=O)(=O)c1cccc(C([NH])=O)c1 + [CH2]CO | 96.9 |
| trifluoromethyl | O=C(NCCO)c1cccc(C(F)(F)F)c1 | [NH]C(=O)c1cccc(C(F)(F)F)c1 + [CH2]CO | 97.0 |
| carboxy | O=C(O)c1cccc(C(=O)NCCO)c1 | [NH]C(=O)c1cccc(C(=O)O)c1 + [CH2]CO | 97.2 |
| methoxy | COc1cccc(C(=O)NCCO)c1 | COc1cccc(C([NH])=O)c1 + [CH2]CO | 96.0 |
| methoxycarbonyl | COC(=O)c1cccc(C(=O)NCCO)c1 | COC(=O)c1cccc(C([NH])=O)c1 + [CH2]CO | 97.4 |
| methyl | Cc1cccc(C(=O)NCCO)c1 | Cc1cccc(C([NH])=O)c1 + [CH2]CO | 96.8 |
| tert-butyl | CC(C)(C)c1cccc(C(=O)NCCO)c1 | CC(C)(C)c1cccc(C([NH])=O)c1 + [CH2]CO | 96.8 |
| hydroxy | O=C(NCCO)c1cccc(O)c1 | [NH]C(=O)c1cccc(O)c1 + [CH2]CO | 97.0 |
| methylthio | CSc1cccc(C(=O)NCCO)c1 | CSc1cccc(C([NH])=O)c1 + [CH2]CO | 96.9 |
| dimethylamino | CN(C)c1cccc(C(=O)NCCO)c1 | CN(C)c1cccc(C([NH])=O)c1 + [CH2]CO | 96.8 |
| fluoro | O=C(NCCO)c1cccc(F)c1 | [NH]C(=O)c1cccc(F)c1 + [CH2]CO | 96.7 |
| acetamido | CC(=O)Nc1cccc(C(=O)NCCO)c1 | CC(=O)Nc1cccc(C([NH])=O)c1 + [CH2]CO | 97.1 |
| phenyl | O=C(NCCO)c1cccc(-c2ccccc2)c1 | [NH]C(=O)c1cccc(-c2ccccc2)c1 + [CH2]CO | 96.8 |
| nitro | O=C(NCCO)c1cccc([N+](=O)[O-])c1 | [NH]C(=O)c1cccc([N+](=O)[O-])c1 + [CH2]CO | 97.2 |
| carbamoyl | NC(=O)c1cccc(C(=O)NCCO)c1 | [NH]C(=O)c1cccc(C(N)=O)c1 + [CH2]CO | 97.3 |
| vinyl | C=Cc1cccc(C(=O)NCCO)c1 | C=Cc1cccc(C([NH])=O)c1 + [CH2]CO | 96.7 |
| isopropyl | CC(C)c1cccc(C(=O)NCCO)c1 | CC(C)c1cccc(C([NH])=O)c1 + [CH2]CO | 96.8 |
| acetyl | CC(=O)c1cccc(C(=O)NCCO)c1 | CC(=O)c1cccc(C([NH])=O)c1 + [CH2]CO | 97.0 |
| amino | Nc1cccc(C(=O)NCCO)c1 | [NH]C(=O)c1cccc(N)c1 + [CH2]CO | 96.9 |
| mercapto | O=C(NCCO)c1cccc(S)c1 | [NH]C(=O)c1cccc(S)c1 + [CH2]CO | 96.7 |
| cyano | N#Cc1cccc(C(=O)NCCO)c1 | N#Cc1cccc(C([NH])=O)c1 + [CH2]CO | 96.8 |
| chloro | O=C(NCCO)c1cccc(Cl)c1 | [NH]C(=O)c1cccc(Cl)c1 + [CH2]CO | 96.8 |

| substituent | molecule | product | bond dissociation enthalpy (kcal/mol) |
| --- | --- | --- | --- |
| ethyl | CCCC(CN)SC | CCCC([CH]N)SC + [H] | 90.2 |
| carboxy | CSC(CN)CC(=O)O | CSC([CH]N)CC(=O)O + [H] | 91.1 |
| mercapto | CSC(CN)CS | CSC([CH]N)CS + [H] | 91.1 |
| H | CSC(C)CN | CSC(C)[CH]N + [H] | 90.5 |
| methoxycarbonyl | COC(=O)CC(CN)SC | COC(=O)CC([CH]N)SC + [H] | 91.1 |
| methylsulfonyl | CSC(CN)CS(C)(=O)=O | CSC([CH]N)CS(C)(=O)=O + [H] | 91.3 |

Proton affinity:

| substituent | molecule | product | proton affinity (kcal/mol) |
| --- | --- | --- | --- |
| isopropyl | CC(C)C1CC(=O)N(S)C1 | CC(C)C1CC(=[OH+])N(S)C1 | 215.8 |
| methylthio | CSC1CC(=O)N(S)C1 | CSC1CC(=[OH+])N(S)C1 | 213.1 |
| aminomethyl | NCC1CC(=O)N(S)C1 | NCC1CC(=[OH+])N(S)C1 | 216.9 |
| methyl | CC1CC(=O)N(S)C1 | CC1CC(=[OH+])N(S)C1 | 213.7 |
| acetoxy | CC(=O)OC1CC(=O)N(S)C1 | CC(=O)OC1CC(=[OH+])N(S)C1 | 215.3 |
| cyclopropyl | O=C1CC(C2CC2)CN1S | [OH+]=C1CC(C2CC2)CN1S | 214.7 |
| H | O=C1CCCN1S | [OH+]=C1CCCN1S | 212.6 |
| ethyl | CCC1CC(=O)N(S)C1 | CCC1CC(=[OH+])N(S)C1 | 213.3 |
| ethynyl | C#CC1CC(=O)N(S)C1 | C#CC1CC(=[OH+])N(S)C1 | 211.0 |
| hydroxy | O=C1CC(O)CN1S | OC1CC(=[OH+])N(S)C1 | 212.8 |
| amino | NC1CC(=O)N(S)C1 | NC1CC(=[OH+])N(S)C1 | 215.7 |
| phenyl | O=C1CC(c2ccccc2)CN1S | [OH+]=C1CC(c2ccccc2)CN1S | 215.0 |
| hydroxymethyl | O=C1CC(CO)CN1S | OCC1CC(=[OH+])N(S)C1 | 219.3 |
| mercapto | O=C1CC(S)CN1S | [OH+]=C1CC(S)CN1S | 209.3 |
| chloro | O=C1CC(Cl)CN1S | [OH+]=C1CC(Cl)CN1S | 208.7 |
| methylsulfonyl | CS(=O)(=O)C1CC(=O)N(S)C1 | CS(=O)(=O)C1CC(=[OH+])N(S)C1 | 210.6 |
| bromo | O=C1CC(Br)CN1S | [OH+]=C1CC(Br)CN1S | 208.9 |
| methoxy | COC1CC(=O)N(S)C1 | COC1CC(=[OH+])N(S)C1 | 215.6 |
| tert-butyl | CC(C)(C)C1CC(=O)N(S)C1 | CC(C)(C)C1CC(=[OH+])N(S)C1 | 215.8 |
| acetamido | CC(=O)NC1CC(=O)N(S)C1 | CC(=O)NC1CC(=[OH+])N(S)C1 | 220.6 |
| carbamoyl | NC(=O)C1CC(=O)N(S)C1 | NC(=O)C1CC(=[OH+])N(S)C1 | 215.4 |
| cyano | N#CC1CC(=O)N(S)C1 | N#CC1CC(=[OH+])N(S)C1 | 203.4 |
| trifluoromethyl | O=C1CC(C(F)(F)F)CN1S | [OH+]=C1CC(C(F)(F)F)CN1S | 207.2 |
| formyl | O=CC1CC(=O)N(S)C1 | O=CC1CC(=[OH+])N(S)C1 | 210.5 |
| nitro | O=C1CC([N+](=O)[O-])CN1S | O=[N+]([O-])C1CC(=[OH+])N(S)C1 | 204.6 |
| methoxycarbonyl | COC(=O)C1CC(=O)N(S)C1 | COC(=O)C1CC(=[OH+])N(S)C1 | 213.5 |
| benzyl | O=C1CC(Cc2ccccc2)CN1S | [OH+]=C1CC(Cc2ccccc2)CN1S | 219.7 |
| vinyl | C=CC1CC(=O)N(S)C1 | C=CC1CC(=[OH+])N(S)C1 | 213.0 |
| acetyl | CC(=O)C1CC(=O)N(S)C1 | CC(=O)C1CC(=[OH+])N(S)C1 | 213.7 |
| carboxy | O=C(O)C1CC(=O)N(S)C1 | O=C(O)C1CC(=[OH+])N(S)C1 | 209.1 |
| dimethylamino | CN(C)C1CC(=O)N(S)C1 | CN(C)C1CC(=[OH+])N(S)C1 | 213.9 |
| fluoro | O=C1CC(F)CN1S | [OH+]=C1CC(F)CN1S | 208.4 |